Calculated conformers (isolated molecules, atoms numbered as in the SMILES, hydrogens last, machine-learned potential, ±0.1 kcal/mol):

**CN(c1nc[nH]n1)[C@@]12C[C@@H]3CCCS[C@@H]3C[C@@H]1CNCO2**

{"conformer": "1", "shape": "C1-N2-C3-N4 26°; C1-N2-C8-C9 68°", "relative_energy_kcal_per_mol": 0.00}
{"conformer": "2", "shape": "C1-N2-C3-N4 28°; C1-N2-C8-C9 71°", "relative_energy_kcal_per_mol": 0.43}
{"conformer": "3", "shape": "C1-N2-C3-N4 18°; C1-N2-C8-C9 74°", "relative_energy_kcal_per_mol": 0.67}
{"conformer": "4", "shape": "C1-N2-C3-N4 170°; C1-N2-C8-C9 68°", "relative_energy_kcal_per_mol": 1.08}
{"conformer": "5", "shape": "C1-N2-C3-N4 37°; C1-N2-C8-C9 69°", "relative_energy_kcal_per_mol": 1.60}

**CN(c1nc[nH]n1)[C@@]12C[C@@H]3CCCS[C@@H]3C[C@H]1CNCO2**

{"conformer": "1", "shape": "C1-N2-C3-N4 153°; C1-N2-C8-C9 52°", "relative_energy_kcal_per_mol": 0.00}
{"conformer": "2", "shape": "C1-N2-C3-N4 -19°; C1-N2-C8-C9 -166°", "relative_energy_kcal_per_mol": 0.48}
{"conformer": "3", "shape": "C1-N2-C3-N4 36°; C1-N2-C8-C9 72°", "relative_energy_kcal_per_mol": 0.52}
{"conformer": "4", "shape": "C1-N2-C3-N4 -62°; C1-N2-C8-C9 51°; hydrogen bond N19-H···N7 2.17 Å", "relative_energy_kcal_per_mol": 0.87}
{"conformer": "5", "shape": "C1-N2-C3-N4 42°; C1-N2-C8-C9 -163°", "relative_energy_kcal_per_mol": 0.95}

**CN(c1nc[nH]n1)[C@@]12C[C@@H]3CCCS[C@H]3C[C@H]1CNCO2**

{"conformer": "1", "shape": "C1-N2-C3-N4 154°; C1-N2-C8-C9 54°; N2 on C8 axial; O21 on C8 equatorial; C11 on C10 equatorial; S14 on C15 equatorial; C18 on C17 equatorial; N2 on C8 axial; C9 on C8 equatorial; C16 on C17 equatorial; C9 on C10 equatorial; C16 on C15 equatorial", "relative_energy_kcal_per_mol": 0.00}
{"conformer": "2", "shape": "C1-N2-C3-N4 -162°; C1-N2-C8-C9 73°; N2 on C8 axial; O21 on C8 equatorial; C11 on C10 equatorial; S14 on C15 equatorial; C18 on C17 equatorial; N2 on C8 axial; C9 on C8 equatorial; C16 on C17 equatorial; C9 on C10 equatorial; C16 on C15 equatorial", "relative_energy_kcal_per_mol": 1.31}
{"conformer": "3", "shape": "C1-N2-C3-N4 34°; C1-N2-C8-C9 73°; N2 on C8 axial; O21 on C8 equatorial; C11 on C10 equatorial; S14 on C15 equatorial; C18 on C17 equatorial; N2 on C8 axial; C9 on C8 equatorial; C16 on C17 equatorial; C9 on C10 equatorial; C16 on C15 equatorial", "relative_energy_kcal_per_mol": 1.32}
{"conformer": "4", "shape": "C1-N2-C3-N4 173°; C1-N2-C8-C9 -138°; N2 on C8 axial; O21 on C8 equatorial; C11 on C10 equatorial; S14 on C15 equatorial; C18 on C17 equatorial; N2 on C8 axial; C9 on C8 equatorial; C16 on C17 equatorial; C9 on C10 equatorial; C16 on C15 equatorial", "relative_energy_kcal_per_mol": 1.70}

**CN(c1nc[nH]n1)[C@@]12C[C@H]3CCCS[C@@H]3C[C@@H]1CNCO2**

{"conformer": "1", "shape": "C1-N2-C3-N4 -179°; C1-N2-C8-C9 68°; N2 on C8 equatorial; O21 on C8 axial; C11 on C10 equatorial; S14 on C15 equatorial; C18 on C17 equatorial; N2 on C8 axial; C9 on C8 equatorial; C16 on C17 axial; C9 on C10 equatorial; C16 on C15 equatorial", "relative_energy_kcal_per_mol": 0.00}
{"conformer": "2", "shape": "C1-N2-C3-N4 173°; C1-N2-C8-C9 64°; N2 on C8 equatorial; O21 on C8 axial; C11 on C10 equatorial; S14 on C15 equatorial; C18 on C17 equatorial; N2 on C8 axial; C9 on C8 equatorial; C16 on C17 axial; C9 on C10 equatorial; C16 on C15 equatorial", "relative_energy_kcal_per_mol": 0.00}
{"conformer": "3", "shape": "C1-N2-C3-N4 32°; C1-N2-C8-C9 71°; N2 on C8 equatorial; O21 on C8 axial; C11 on C10 equatorial; S14 on C15 equatorial; C18 on C17 equatorial; N2 on C8 axial; C9 on C8 equatorial; C16 on C17 axial; C9 on C10 equatorial; C16 on C15 equatorial", "relative_energy_kcal_per_mol": 0.12}
{"conformer": "4", "shape": "C1-N2-C3-N4 174°; C1-N2-C8-C9 64°; N2 on C8 equatorial; O21 on C8 axial; C11 on C10 equatorial; S14 on C15 equatorial; C18 on C17 equatorial; N2 on C8 axial; C9 on C8 equatorial; C16 on C17 axial; C9 on C10 equatorial; C16 on C15 equatorial", "relative_energy_kcal_per_mol": 3.63}
{"conformer": "5", "shape": "C1-N2-C3-N4 28°; C1-N2-C8-C9 70°; N2 on C8 equatorial; O21 on C8 axial; C11 on C10 equatorial; S14 on C15 equatorial; C18 on C17 equatorial; N2 on C8 axial; C9 on C8 equatorial; C16 on C17 axial; C9 on C10 equatorial; C16 on C15 equatorial", "relative_energy_kcal_per_mol": 3.63}

**O=C(/C=C/CCl)Cc1ccccc1**

{"conformer": "1", "shape": "O1-C2-C3-C4 -176°; C3-C4-C5-Cl6 122°; O1-C2-C7-C8 102°; C2-C7-C8-C9 -51°", "relative_energy_kcal_per_mol": 0.00}
{"conformer": "2", "shape": "O1-C2-C3-C4 3°; C3-C4-C5-Cl6 -2°; O1-C2-C7-C8 113°; C2-C7-C8-C9 116°", "relative_energy_kcal_per_mol": 0.02}
{"conformer": "3", "shape": "O1-C2-C3-C4 179°; C3-C4-C5-Cl6 -122°; O1-C2-C7-C8 102°; C2-C7-C8-C9 126°", "relative_energy_kcal_per_mol": 0.30}
{"conformer": "4", "shape": "O1-C2-C3-C4 5°; C3-C4-C5-Cl6 -119°; O1-C2-C7-C8 117°; C2-C7-C8-C9 115°", "relative_energy_kcal_per_mol": 0.30}

**O=C(/C=C\CCl)Cc1ccccc1**

{"conformer": "1", "shape": "O1-C2-C3-C4 20°; C3-C4-C5-Cl6 140°; O1-C2-C7-C8 113°; C2-C7-C8-C9 117°", "relative_energy_kcal_per_mol": 0.00}
{"conformer": "2", "shape": "O1-C2-C3-C4 -14°; C3-C4-C5-Cl6 -154°; O1-C2-C7-C8 116°; C2-C7-C8-C9 116°", "relative_energy_kcal_per_mol": 0.09}
{"conformer": "3", "shape": "O1-C2-C3-C4 16°; C3-C4-C5-Cl6 145°; O1-C2-C7-C8 -117°; C2-C7-C8-C9 67°", "relative_energy_kcal_per_mol": 0.14}
{"conformer": "4", "shape": "O1-C2-C3-C4 18°; C3-C4-C5-Cl6 146°; O1-C2-C7-C8 -118°; C2-C7-C8-C9 63°", "relative_energy_kcal_per_mol": 0.14}
{"conformer": "5", "shape": "O1-C2-C3-C4 17°; C3-C4-C5-Cl6 143°; O1-C2-C7-C8 -128°; C2-C7-C8-C9 60°", "relative_energy_kcal_per_mol": 0.23}